Electron affinities of radicals (calculated, gas phase, 298.15 K, machine-learned potential, ±0.02 eV)

radical,anion,electron affinity (eV)
[CH2]S(=O)(=O)N1CCC(CO)C1,[CH2-]S(=O)(=O)N1CCC(CO)C1,2.350
CS(=O)(=O)N1CCC(C[O])C1,CS(=O)(=O)N1CCC(C[O-])C1,2.780
[CH2]S(=O)(=O)N1CCC(F)C1,[CH2-]S(=O)(=O)N1CCC(F)C1,2.316
[CH2]S(=O)(=O)N1CCC(S)C1,[CH2-]S(=O)(=O)N1CCC(S)C1,2.320
CS(=O)(=O)N1CCC([S])C1,CS(=O)(=O)N1CCC([S-])C1,2.837
[CH2]S(=O)(=O)N1CCC([N+](=O)[O-])C1,[CH2-]S(=O)(=O)N1CCC([N+](=O)[O-])C1,2.551